Relaxed molecules: computed positions (Å); atoms in the order of the SMILES, hydrogens last

{"atoms": ["C", "P", "C", "C", "C", "C", "C", "C", "C", "C", "C", "C", "C", "N", "O", "O", "C", "C", "H", "H", "H", "H", "H", "H", "H", "H", "H", "H", "H", "H", "H", "H", "H", "H"],
 "positions": [[-2.948, 2.225, -3.604], [-1.756, 1.498, -4.791], [-2.841, 0.256, -5.603], [-0.814, 0.396, -3.717], [-0.718, 0.46, -2.376], [0.147, -0.415, -1.61], [0.276, -0.437, -0.263], [-0.489, 0.377, 0.657], [-0.297, 0.476, 1.99], [0.786, -0.122, 2.78], [2.104, -0.197, 2.314], [3.106, -0.752, 3.096], [2.78, -1.228, 4.356], [3.836, -1.815, 5.188], [4.963, -1.87, 4.718], [3.524, -2.213, 6.3], [1.491, -1.153, 4.862], [0.504, -0.591, 4.07], [-3.428, 1.464, -2.988], [-3.71, 2.759, -4.171], [-2.445, 2.948, -2.963], [-3.385, -0.348, -4.876], [-2.239, -0.399, -6.232], [-3.553, 0.774, -6.245], [-0.203, -0.339, -4.238], [-1.299, 1.198, -1.836], [0.742, -1.114, -2.188], [0.974, -1.145, 0.162], [-1.337, 0.915, 0.253], [-1.026, 1.039, 2.56], [2.352, 0.211, 1.345], [4.127, -0.81, 2.752], [1.282, -1.526, 5.852], [-0.507, -0.522, 4.447]]}

Bonds of each atom but hydrogen, with their lengths:
C1: P2 1.833, H19 1.090, H20 1.090, H21 1.089
P2: C1 1.833, C3 1.838, C4 1.804
C3: P2 1.838, H22 1.091, H23 1.090, H24 1.090
C4: P2 1.804, C5 1.346, H25 1.089
C5: C4 1.346, C6 1.449, H26 1.083
C6: C5 1.449, C7 1.353, H27 1.085
C7: C6 1.353, C8 1.447, H28 1.081
C8: C7 1.447, C9 1.350, H29 1.082
C9: C8 1.350, C10 1.468, H30 1.083
C10: C9 1.468, C11 1.400, C18 1.401
C11: C10 1.400, C12 1.387, H31 1.080
C12: C11 1.387, C13 1.386, H32 1.079
C13: C12 1.386, N14 1.467, C17 1.387
N14: C13 1.467, O15 1.222, O16 1.222
O15: N14 1.222
O16: N14 1.222
C17: C13 1.387, C18 1.385, H33 1.078
C18: C10 1.401, C17 1.385, H34 1.081

Double bonds: C4=C5, C6=C7, C8=C9, N14=O15
Aromatic bonds: C10:C11, C10:C18, C11:C12, C12:C13, C13:C17, C17:C18

SMILES: CP(C)/C=C/C=C\C=C/c1ccc([N+](=O)[O-])cc1


{"atoms": ["C", "S", "O", "C", "C", "S", "C", "O", "N", "O", "H", "H", "H", "H", "H", "H", "H", "H", "H"],
 "positions": [[2.886, 0.337, -0.344], [1.679, -0.047, 0.931], [1.478, -1.52, 0.882], [0.254, 0.647, 0.063], [-0.386, -0.252, -0.949], [-2.082, -0.771, -0.586], [-1.832, -1.258, 1.116], [-2.872, 0.499, -0.568], [-0.006, 1.851, 0.4], [-1.091, 2.467, -0.163], [2.954, 1.419, -0.442], [3.834, -0.078, -0.01], [2.582, -0.13, -1.279], [-0.468, 0.256, -1.912], [0.21, -1.162, -1.046], [-1.58, -0.371, 1.695], [-1.025, -1.991, 1.161], [-2.769, -1.681, 1.463], [-1.766, 1.788, -0.412]]}

Bonds of each atom but hydrogen, with their lengths:
C1: S2 1.797, H11 1.089, H12 1.087, H13 1.088
S2: C1 1.797, O3 1.487, C4 1.807
O3: S2 1.487
C4: S2 1.807, C5 1.497, N9 1.277
C5: C4 1.497, S6 1.810, H14 1.092, H15 1.092
S6: C5 1.810, C7 1.788, O8 1.496
C7: S6 1.788, H16 1.089, H17 1.091, H18 1.085
O8: S6 1.496
N9: C4 1.277, O10 1.369
O10: N9 1.369, H19 0.989

Double bonds: S2=O3, C4=N9, S6=O8

SMILES: C[S@](=O)/C(C[S@@](C)=O)=N/O